## Conformers, computed (gas phase, atoms numbered as in the SMILES, hydrogens last, from a machine-learned potential, ±0.4 kJ/mol)

### CC(=O)CCC(=O)NCc1ccco1

conformer: shape | ΔE (kJ/mol)
1: C1-C2-C4-C5 -162°; C2-C4-C5-C6 74°; C4-C5-C6-O7 84°; C5-C6-N8-C9 161°; C6-N8-C9-C10 -76°; hydrogen bond N8-H···O3 2.18 Å | 0.0
2: C1-C2-C4-C5 -175°; C2-C4-C5-C6 79°; C4-C5-C6-O7 98°; C5-C6-N8-C9 -178°; C6-N8-C9-C10 86°; hydrogen bond N8-H···O3 2.15 Å | 6.1
3: C1-C2-C4-C5 153°; C2-C4-C5-C6 -64°; C4-C5-C6-O7 -17°; C5-C6-N8-C9 174°; C6-N8-C9-C10 -86° | 6.1

### CC(=O)CCNC(=O)CC#N

1: C1-C2-C4-C5 -176°; C2-C4-C5-N6 64°; C4-C5-N6-C7 84°; C5-N6-C7-O8 3°; N6-C7-C9-C10 4° | 0.0
2: C1-C2-C4-C5 -178°; C2-C4-C5-N6 64°; C4-C5-N6-C7 88°; C5-N6-C7-O8 3°; N6-C7-C9-C10 5° | 0.0
3: C1-C2-C4-C5 -171°; C2-C4-C5-N6 61°; C4-C5-N6-C7 86°; C5-N6-C7-O8 12°; N6-C7-C9-C10 69° | 4.6
4: C1-C2-C4-C5 179°; C2-C4-C5-N6 -62°; C4-C5-N6-C7 -84°; C5-N6-C7-O8 -6°; N6-C7-C9-C10 134° | 10.9

### CC(=O)CCNC(=O)CC1CCC1

1: C1-C2-C4-C5 -174°; C2-C4-C5-N6 62°; C4-C5-N6-C7 76°; C5-N6-C7-O8 10°; N6-C7-C9-C10 113° | 0.0
2: C1-C2-C4-C5 -178°; C2-C4-C5-N6 62°; C4-C5-N6-C7 76°; C5-N6-C7-O8 11°; N6-C7-C9-C10 109° | 0.0
3: C1-C2-C4-C5 -177°; C2-C4-C5-N6 61°; C4-C5-N6-C7 73°; C5-N6-C7-O8 11°; N6-C7-C9-C10 61° | 3.1
4: C1-C2-C4-C5 178°; C2-C4-C5-N6 -63°; C4-C5-N6-C7 -85°; C5-N6-C7-O8 -4°; N6-C7-C9-C10 90° | 4.9
5: C1-C2-C4-C5 175°; C2-C4-C5-N6 -64°; C4-C5-N6-C7 -78°; C5-N6-C7-O8 -7°; N6-C7-C9-C10 129° | 6.1

### CC(=O)CCNC(=O)CS(C)(=O)=O

1: C1-C2-C4-C5 -169°; C2-C4-C5-N6 60°; C4-C5-N6-C7 80°; C5-N6-C7-O8 16°; N6-C7-C9-S10 101° | 0.0
2: C1-C2-C4-C5 -81°; C2-C4-C5-N6 -59°; C4-C5-N6-C7 88°; C5-N6-C7-O8 4°; N6-C7-C9-S10 45°; hydrogen bond N6-H···O12 1.99 Å | 3.5
3: C1-C2-C4-C5 -179°; C2-C4-C5-N6 63°; C4-C5-N6-C7 89°; C5-N6-C7-O8 0°; N6-C7-C9-S10 -104° | 11.4